**Electron affinities of radicals (calculated, gas phase, 298.15 K, from a machine-learned potential, ±3 kJ/mol)**

| radical | anion | electron affinity (kJ/mol) |
| --- | --- | --- |
| CP([CH]S(C)(=O)=O)C1(Cc2nnon2)CCC1 | CP([CH-]S(C)(=O)=O)C1(Cc2nnon2)CCC1 | 261 |
| [CH2]S(=O)(=O)CP(C)C1(Cc2nnon2)CCC1 | [CH2-]S(=O)(=O)CP(C)C1(Cc2nnon2)CCC1 | 244 |
| CP([CH]S(C)(=O)=O)C1(Cl)CCC(C(=O)O)Cc2[nH]nnc21 | CP([CH-]S(C)(=O)=O)C1(Cl)CCC(C(=O)O)Cc2[nH]nnc21 | 270 |
| [CH2]S(=O)(=O)CP(C)C1(Cl)CCC(C(=O)O)Cc2[nH]nnc21 | [CH2-]S(=O)(=O)CP(C)C1(Cl)CCC(C(=O)O)Cc2[nH]nnc21 | 239 |
| CP(CS(C)(=O)=O)C1(Cl)CC[C](C(=O)O)Cc2[nH]nnc21 | CP(CS(C)(=O)=O)C1(Cl)CC[C-](C(=O)O)Cc2[nH]nnc21 | 241 |
| CP(CS(C)(=O)=O)C1(Cl)CCC(C([O])=O)Cc2[nH]nnc21 | CP(CS(C)(=O)=O)C1(Cl)CCC(C(=O)[O-])Cc2[nH]nnc21 | 414 |
| CP(CS(C)(=O)=O)C1(Cl)CCC(C(=O)O)CC2=C1N=N[N]2 | CP(CS(C)(=O)=O)C1(Cl)CCC(C(=O)O)Cc2[n-]nnc21 | 403 |
| CP([CH]S(N)(=O)=O)C1(F)CCCCNC1 | CP([CH-]S(N)(=O)=O)C1(F)CCCCNC1 | 252 |
| CP(CS([NH])(=O)=O)C1(F)CCCCNC1 | CP(CS([NH-])(=O)=O)C1(F)CCCCNC1 | 337 |